## Tautomers (computed, isolated molecules, 298.15 K, ±1.7 kJ/mol)

tautomer A       tautomer B       ΔH (A to B) (kJ/mol)  ΔG (A to B) (kJ/mol)  B at equilibrium (%)
CC(C)C(C)CCC=O   CC(C)C(C)CC=CO   32                    34                    <1
CC(C=O)CCC(N)=O  CC(=CO)CC=C(N)O  124                   125                   <1
CC(C=O)CCC(N)=O  CC(C=O)CC=C(N)O  87                    88                    <1
CC(C=O)CCC(N)=O  CC(=CO)CCC(=N)O  88                    84                    <1
CC(C=O)CCC(N)=O  CC(=CO)CCC(N)=O  17                    18                    <1
CC(C=O)CCC1CC1   CC(=CO)CCC1CC1   30                    30                    <1
CC(C=O)CCC=O     CC(C=O)CC=CO     25                    28                    <1
CC(C=O)CCC=O     CC(=CO)CCC=O     20                    24                    <1
CC(C=O)CCC=O     CC(=CO)CC=CO     65                    64                    <1
CC(C=O)CCCO      CC(=CO)CCCO      18                    17                    <1
CC(C=O)CCN(C)C   CC(=CO)CCN(C)C   17                    17                    <1